Electron affinities of radicals, calculated (gas phase, 298.15 K, machine-learned potential, ±0.02 eV)

radical	anion	electron affinity (eV)
CC(=O)CC=CC[NH]	CC(=O)CC=CC[NH-]	1.283
CC(=O)[CH]C=CCN	CC(=O)[CH-]C=CCN	1.857
CC(=O)[CH]C=CCS	CC(=O)[CH-]C=CCS	1.984
CC(=O)[CH]C=CCl	CC(=O)[CH-]C=CCl	2.073
[CH2]C(=O)CC=CCS	[CH2-]C(=O)CC=CCS	2.079
CC(=O)[CH]C=CCC=O	CC(=O)[CH-]C=CCC=O	2.085
[CH2]C(=O)CC=CCl	[CH2-]C(=O)CC=CCl	2.105
CC(=O)CC=C[CH]C=O	CC(=O)CC=C[CH-]C=O	2.112
[CH2]C(=O)CC=CCC=O	[CH2-]C(=O)CC=CCC=O	2.131
[CH2]C(=O)CC=CBr	[CH2-]C(=O)CC=CBr	2.137
CC(=O)[CH]C=CBr	CC(=O)[CH-]C=CBr	2.140
[CH2]C(=O)CC=CCN	[CH2-]C(=O)CC=CCN	2.160
[CH2]C(=O)CC=CC=O	[CH2-]C(=O)CC=CC=O	2.369
CC(=O)CC=CC[S]	CC(=O)CC=CC[S-]	2.458
CC(=O)[CH]C=CC=O	CC(=O)[CH-]C=CC=O	2.676